Conformers of CO[C@]1(C)[C@H]([C@H](N)S)S[C@H](C=O)[C@@H]1C(N)=O, calculated (isolated molecules, atoms numbered as in the SMILES, hydrogens last, ±0.1 kcal/mol):

conformer: shape, ΔE (kcal/mol)
1: C1-O2-C3-C4 -35°; C3-C5-C6-N7 -175°; C5-C6-N7-H25 -58°; C5-C6-S8-H27 167°; S9-C10-C11-O12 160°; hydrogen bond N15-H···O12 1.87 Å, 0.00
2: C1-O2-C3-C4 -42°; C3-C5-C6-N7 -177°; C5-C6-N7-H25 -68°; C5-C6-S8-H27 65°; S9-C10-C11-O12 166°; hydrogen bond N15-H···O12 1.85 Å, 0.08
3: C1-O2-C3-C4 -47°; C3-C5-C6-N7 -73°; C5-C6-N7-H25 178°; C5-C6-S8-H27 -76°; S9-C10-C11-O12 166°; hydrogen bond N7-H···O2 2.06 Å; hydrogen bond N15-H···O12 1.87 Å, 1.36
4: C1-O2-C3-C4 -59°; C3-C5-C6-N7 -73°; C5-C6-N7-H25 -64°; C5-C6-S8-H27 62°; S9-C10-C11-O12 110°; hydrogen bond N15-H···N7 1.90 Å, 1.41
5: C1-O2-C3-C4 48°; C3-C5-C6-N7 -126°; C5-C6-N7-H25 64°; C5-C6-S8-H27 -180°; S9-C10-C11-O12 170°; hydrogen bond N7-H···O16 2.20 Å; hydrogen bond N15-H···O2 2.17 Å, 1.70